## Conformers, computed (gas phase, atoms numbered as in the SMILES, hydrogens last, ±0.4 kJ/mol)

### C[C@H]1C[C@H]2CC[C@@](CN)(OC(F)(F)F)C[C@H]2[C@H]1S(C)(=O)=O

| conformer | shape | relative energy (kJ/mol) |
| --- | --- | --- |
| 1 | C6-C7-C8-N9 54°; C7-C8-N9-H35 -175°; C6-C7-O10-C11 36°; C7-O10-C11-F12 -74°; C16-C17-S18-C19 -166°; C3 on C4 axial; C8 on C7 axial; O10 on C7 equatorial; C17 on C16 equatorial | 0.00 |
| 2 | C6-C7-C8-N9 -174°; C7-C8-N9-H35 -58°; C6-C7-O10-C11 -77°; C7-O10-C11-F12 46°; C16-C17-S18-C19 -165°; C3 on C4 axial; C8 on C7 axial; O10 on C7 equatorial; C17 on C16 equatorial | 1.47 |
| 3 | C6-C7-C8-N9 175°; C7-C8-N9-H35 61°; C6-C7-O10-C11 -41°; C7-O10-C11-F12 -47°; C16-C17-S18-C19 -58°; C3 on C4 axial; C8 on C7 axial; O10 on C7 equatorial; C17 on C16 equatorial | 4.48 |
| 4 | C6-C7-C8-N9 180°; C7-C8-N9-H35 68°; C6-C7-O10-C11 88°; C7-O10-C11-F12 -169°; C16-C17-S18-C19 75°; C3 on C4 axial; C8 on C7 axial; O10 on C7 equatorial; C17 on C16 equatorial | 5.68 |
| 5 | C6-C7-C8-N9 59°; C7-C8-N9-H35 -65°; C6-C7-O10-C11 157°; C7-O10-C11-F12 167°; C16-C17-S18-C19 74°; C3 on C4 axial; C8 on C7 axial; O10 on C7 equatorial; C17 on C16 equatorial | 10.38 |

### C[C@H]1C[C@H]2CC[C@@](CN)(OC(F)(F)F)C[C@@H]2[C@H]1S(C)(=O)=O

| conformer | shape | relative energy (kJ/mol) |
| --- | --- | --- |
| 1 | C6-C7-C8-N9 173°; C7-C8-N9-H35 60°; C6-C7-O10-C11 -53°; C7-O10-C11-F12 -50°; C16-C17-S18-C19 47°; C3 on C4 equatorial; C8 on C7 equatorial; O10 on C7 axial; C17 on C16 equatorial | 0.00 |
| 2 | C6-C7-C8-N9 66°; C7-C8-N9-H35 62°; C6-C7-O10-C11 173°; C7-O10-C11-F12 166°; C16-C17-S18-C19 52°; C3 on C4 equatorial; C8 on C7 equatorial; O10 on C7 axial; C17 on C16 equatorial | 1.15 |
| 3 | C6-C7-C8-N9 48°; C7-C8-N9-H35 78°; C6-C7-O10-C11 -163°; C7-O10-C11-F12 -166°; C16-C17-S18-C19 -57°; C3 on C4 equatorial; C8 on C7 equatorial; O10 on C7 axial; C17 on C16 equatorial | 1.35 |
| 4 | C6-C7-C8-N9 -64°; C7-C8-N9-H35 -86°; C6-C7-O10-C11 -79°; C7-O10-C11-F12 46°; C16-C17-S18-C19 47°; C3 on C4 equatorial; C8 on C7 equatorial; O10 on C7 axial; C17 on C16 equatorial | 2.18 |
| 5 | C6-C7-C8-N9 -174°; C7-C8-N9-H35 167°; C6-C7-O10-C11 -72°; C7-O10-C11-F12 49°; C16-C17-S18-C19 -79°; C3 on C4 equatorial; C8 on C7 equatorial; O10 on C7 axial; C17 on C16 equatorial | 3.20 |

### C[C@H]1C[C@H]2CC[C@@](CN[C@H]3NCCCO3)(OC(F)(F)F)N[C@@H]2O1

| conformer | shape | relative energy (kJ/mol) |
| --- | --- | --- |
| 1 | C6-C7-C8-N9 -168°; C7-C8-N9-C10 -67°; C8-N9-C10-N11 -178°; C6-C7-O16-C17 -42°; C7-O16-C17-F18 -41°; C3 on C4 equatorial; C8 on C7 equatorial; O16 on C7 axial; O23 on C22 equatorial; N9 on C10 equatorial | 0.00 |
| 2 | C6-C7-C8-N9 -164°; C7-C8-N9-C10 116°; C8-N9-C10-N11 58°; C6-C7-O16-C17 -176°; C7-O16-C17-F18 70°; C3 on C4 equatorial; C8 on C7 equatorial; O16 on C7 axial; O23 on C22 equatorial; N9 on C10 equatorial | 0.50 |
| 3 | C6-C7-C8-N9 -68°; C7-C8-N9-C10 -156°; C8-N9-C10-N11 179°; C6-C7-O16-C17 -162°; C7-O16-C17-F18 76°; C3 on C4 equatorial; C8 on C7 equatorial; O16 on C7 axial; O23 on C22 equatorial; N9 on C10 equatorial | 7.63 |
| 4 | C6-C7-C8-N9 49°; C7-C8-N9-C10 -74°; C8-N9-C10-N11 -167°; C6-C7-O16-C17 -79°; C7-O16-C17-F18 50°; C3 on C4 equatorial; C8 on C7 equatorial; O16 on C7 axial; O23 on C22 equatorial; N9 on C10 equatorial | 14.14 |
| 5 | C6-C7-C8-N9 171°; C7-C8-N9-C10 174°; C8-N9-C10-N11 180°; C6-C7-O16-C17 -50°; C7-O16-C17-F18 -43°; C3 on C4 equatorial; C8 on C7 equatorial; O16 on C7 axial; O23 on C22 equatorial; N9 on C10 equatorial | 14.30 |

### C[C@H]1C[C@H]2CC[C@@](CN[C@@H]3NCCCO3)(OC(F)(F)F)N[C@@H]2O1

| conformer | shape | relative energy (kJ/mol) |
| --- | --- | --- |
| 1 | C6-C7-C8-N9 53°; C7-C8-N9-C10 -170°; C8-N9-C10-N11 -171°; C6-C7-O16-C17 -174°; C7-O16-C17-F18 -165°; C3 on C4 equatorial; C8 on C7 equatorial; O16 on C7 axial; O23 on C22 equatorial; N9 on C10 equatorial | 0.00 |
| 2 | C6-C7-C8-N9 -83°; C7-C8-N9-C10 65°; C8-N9-C10-N11 174°; C6-C7-O16-C17 -171°; C7-O16-C17-F18 -157°; C3 on C4 equatorial; C8 on C7 equatorial; O16 on C7 axial; O23 on C22 equatorial; N9 on C10 equatorial | 13.01 |
| 3 | C6-C7-C8-N9 178°; C7-C8-N9-C10 76°; C8-N9-C10-N11 30°; C6-C7-O16-C17 17°; C7-O16-C17-F18 -56°; C3 on C4 equatorial; C8 on C7 equatorial; O16 on C7 axial; O23 on C22 equatorial; N9 on C10 equatorial; hydrogen bond N21-H···O15 1.98 Å | 13.20 |
| 4 | C6-C7-C8-N9 -75°; C7-C8-N9-C10 120°; C8-N9-C10-N11 67°; C6-C7-O16-C17 -45°; C7-O16-C17-F18 -45°; C3 on C4 equatorial; C8 on C7 equatorial; O16 on C7 axial; O23 on C22 equatorial; N9 on C10 equatorial | 16.22 |
| 5 | C6-C7-C8-N9 -174°; C7-C8-N9-C10 159°; C8-N9-C10-N11 -71°; C6-C7-O16-C17 -76°; C7-O16-C17-F18 -74° | 22.24 |